Conformers (calculated, gas phase, atoms numbered as in the SMILES, hydrogens last, ±0.1 kcal/mol):

**CC(=O)Oc1cc2ccc(C(C)=O)cc2o1**

| conformer | shape | energy above the lowest (kcal/mol) |
| --- | --- | --- |
| 1 | C1-C2-O4-C5 180°; C2-O4-C5-C6 1°; C9-C10-C11-C12 0° | 0.00 |
| 2 | C1-C2-O4-C5 179°; C2-O4-C5-C6 0°; C9-C10-C11-C12 180° | 0.18 |
| 3 | C1-C2-O4-C5 -178°; C2-O4-C5-C6 -106°; C9-C10-C11-C12 3° | 0.91 |
| 4 | C1-C2-O4-C5 177°; C2-O4-C5-C6 107°; C9-C10-C11-C12 179° | 0.92 |

**CC(=O)Oc1cc2ccc(C(N)=O)cc2o1**

| conformer | shape | energy above the lowest (kcal/mol) |
| --- | --- | --- |
| 1 | C1-C2-O4-C5 180°; C2-O4-C5-C6 0°; C9-C10-C11-N12 -18°; C10-C11-N12-H23 -172° | 0.00 |
| 2 | C1-C2-O4-C5 180°; C2-O4-C5-C6 0°; C9-C10-C11-N12 -161°; C10-C11-N12-H23 171° | 0.29 |
| 3 | C1-C2-O4-C5 -177°; C2-O4-C5-C6 -106°; C9-C10-C11-N12 19°; C10-C11-N12-H23 171° | 0.83 |
| 4 | C1-C2-O4-C5 178°; C2-O4-C5-C6 106°; C9-C10-C11-N12 -162°; C10-C11-N12-H23 23° | 0.92 |

**CC(=O)Oc1cc2ccc(Cl)cc2o1**

| conformer | shape | energy above the lowest (kcal/mol) |
| --- | --- | --- |
| 1 | C1-C2-O4-C5 -180°; C2-O4-C5-C6 0° | 0.00 |
| 2 | C1-C2-O4-C5 177°; C2-O4-C5-C6 105° | 0.71 |
| 3 | C1-C2-O4-C5 3°; C2-O4-C5-C6 -110° | 3.67 |
| 4 | C1-C2-O4-C5 6°; C2-O4-C5-C6 -109° | 3.68 |

**CC(=O)Oc1cc2ccc(N)cc2o1**

| conformer | shape | energy above the lowest (kcal/mol) |
| --- | --- | --- |
| 1 | C1-C2-O4-C5 180°; C2-O4-C5-C6 -1°; C9-C10-N11-H21 156° | 0.00 |
| 2 | C1-C2-O4-C5 177°; C2-O4-C5-C6 105°; C9-C10-N11-H21 -157° | 0.52 |
| 3 | C1-C2-O4-C5 2°; C2-O4-C5-C6 -108°; C9-C10-N11-H21 -28° | 3.00 |

**CC(=O)Oc1cc2ccc(O)cc2o1**

| conformer | shape | energy above the lowest (kcal/mol) |
| --- | --- | --- |
| 1 | C1-C2-O4-C5 -180°; C2-O4-C5-C6 1°; C9-C10-O11-H21 0° | 0.00 |
| 2 | C1-C2-O4-C5 180°; C2-O4-C5-C6 0°; C9-C10-O11-H21 -180° | 0.15 |
| 3 | C1-C2-O4-C5 -180°; C2-O4-C5-C6 -1°; C9-C10-O11-H21 -1° | 0.43 |
| 4 | C1-C2-O4-C5 177°; C2-O4-C5-C6 104°; C9-C10-O11-H21 0° | 0.64 |
| 5 | C1-C2-O4-C5 178°; C2-O4-C5-C6 104°; C9-C10-O11-H21 -179° | 0.69 |

**CC(=O)Oc1cc2ccc(S(C)(=O)=O)cc2o1**

| conformer | shape | energy above the lowest (kcal/mol) |
| --- | --- | --- |
| 1 | C1-C2-O4-C5 -180°; C2-O4-C5-C6 2°; C9-C10-S11-C12 87° | 0.00 |
| 2 | C1-C2-O4-C5 177°; C2-O4-C5-C6 105°; C9-C10-S11-C12 -87° | 0.73 |
| 3 | C1-C2-O4-C5 177°; C2-O4-C5-C6 105°; C9-C10-S11-C12 86° | 0.96 |